**Calculated bond dissociation enthalpy by substituent (gas phase, 298.15 K, ±0.5 kcal/mol)**

substituent: molecule; product; bond dissociation enthalpy (kcal/mol)
formyl: O=Cc1cc2ccccc2[nH]1; O=Cc1[c]c2ccccc2[nH]1 + [H]; 120.1
trifluoromethyl: FC(F)(F)c1cc2ccccc2[nH]1; FC(F)(F)c1[c]c2ccccc2[nH]1 + [H]; 120.7
dimethylamino: CN(C)c1cc2ccccc2[nH]1; CN(C)c1[c]c2ccccc2[nH]1 + [H]; 119.9
amino: Nc1cc2ccccc2[nH]1; Nc1[c]c2ccccc2[nH]1 + [H]; 120.1
H: c1ccc2[nH]ccc2c1; [c]1c[nH]c2ccccc12 + [H]; 119.8
benzyl: c1ccc(Cc2cc3ccccc3[nH]2)cc1; [c]1c(Cc2ccccc2)[nH]c2ccccc12 + [H]; 119.7
chloro: Clc1cc2ccccc2[nH]1; Clc1[c]c2ccccc2[nH]1 + [H]; 121.1
phenyl: c1ccc(-c2cc3ccccc3[nH]2)cc1; [c]1c(-c2ccccc2)[nH]c2ccccc12 + [H]; 119.5
fluoro: Fc1cc2ccccc2[nH]1; Fc1[c]c2ccccc2[nH]1 + [H]; 121.7
methyl: Cc1cc2ccccc2[nH]1; Cc1[c]c2ccccc2[nH]1 + [H]; 119.8
acetoxy: CC(=O)Oc1cc2ccccc2[nH]1; CC(=O)Oc1[c]c2ccccc2[nH]1 + [H]; 121.2
vinyl: C=Cc1cc2ccccc2[nH]1; C=Cc1[c]c2ccccc2[nH]1 + [H]; 119.9
isopropyl: CC(C)c1cc2ccccc2[nH]1; CC(C)c1[c]c2ccccc2[nH]1 + [H]; 119.7
tert-butyl: CC(C)(C)c1cc2ccccc2[nH]1; CC(C)(C)c1[c]c2ccccc2[nH]1 + [H]; 119.3
hydroxymethyl: OCc1cc2ccccc2[nH]1; OCc1[c]c2ccccc2[nH]1 + [H]; 119.8
hydroxy: Oc1cc2ccccc2[nH]1; Oc1[c]c2ccccc2[nH]1 + [H]; 120.6
aminomethyl: NCc1cc2ccccc2[nH]1; NCc1[c]c2ccccc2[nH]1 + [H]; 119.7
acetyl: CC(=O)c1cc2ccccc2[nH]1; CC(=O)c1[c]c2ccccc2[nH]1 + [H]; 119.6
acetamido: CC(=O)Nc1cc2ccccc2[nH]1; CC(=O)Nc1[c]c2ccccc2[nH]1 + [H]; 120.4
methylthio: CSc1cc2ccccc2[nH]1; CSc1[c]c2ccccc2[nH]1 + [H]; 119.9
cyclopropyl: c1ccc2[nH]c(C3CC3)cc2c1; [c]1c(C2CC2)[nH]c2ccccc12 + [H]; 119.8
cyano: N#Cc1cc2ccccc2[nH]1; N#Cc1[c]c2ccccc2[nH]1 + [H]; 120.9
methoxy: COc1cc2ccccc2[nH]1; COc1[c]c2ccccc2[nH]1 + [H]; 120.5
carbamoyl: NC(=O)c1cc2ccccc2[nH]1; NC(=O)c1[c]c2ccccc2[nH]1 + [H]; 119.0
methoxycarbonyl: COC(=O)c1cc2ccccc2[nH]1; COC(=O)c1[c]c2ccccc2[nH]1 + [H]; 120.6
methylsulfonyl: CS(=O)(=O)c1cc2ccccc2[nH]1; CS(=O)(=O)c1[c]c2ccccc2[nH]1 + [H]; 121.0
ethynyl: C#Cc1cc2ccccc2[nH]1; C#Cc1[c]c2ccccc2[nH]1 + [H]; 120.5
carboxy: O=C(O)c1cc2ccccc2[nH]1; O=C(O)c1[c]c2ccccc2[nH]1 + [H]; 121.1
ethyl: CCc1cc2ccccc2[nH]1; CCc1[c]c2ccccc2[nH]1 + [H]; 119.7
bromo: Brc1cc2ccccc2[nH]1; Brc1[c]c2ccccc2[nH]1 + [H]; 121.0
nitro: O=[N+]([O-])c1cc2ccccc2[nH]1; O=[N+]([O-])c1[c]c2ccccc2[nH]1 + [H]; 121.9